**Calculated conformers (gas phase, atoms numbered as in the SMILES, hydrogens last, ±0.004 eV)**

O=[N+]([O-])c1ncsc1C(F)F

conformer: shape | ΔE (eV)
- 1: O1-N2-C4-N5 1°; S7-C8-C9-F10 19° | 0.000
- 2: O1-N2-C4-N5 -152°; S7-C8-C9-F10 108° | 0.206

CC(C)c1cccc(C(=O)CC(N)=O)c1

- 1: C1-C2-C4-C5 120°; C7-C8-C9-O10 -14°; C8-C9-C11-C12 86°; C9-C11-C12-N13 62°; C11-C12-N13-H28 -173° | 0.000
- 2: C1-C2-C4-C5 -115°; C7-C8-C9-O10 14°; C8-C9-C11-C12 -85°; C9-C11-C12-N13 -63°; C11-C12-N13-H28 172° | 0.000
- 3: C1-C2-C4-C5 64°; C7-C8-C9-O10 162°; C8-C9-C11-C12 92°; C9-C11-C12-N13 60°; C11-C12-N13-H28 -173° | 0.022
- 4: C1-C2-C4-C5 -127°; C7-C8-C9-O10 162°; C8-C9-C11-C12 91°; C9-C11-C12-N13 59°; C11-C12-N13-H28 -11° | 0.023
- 5: C1-C2-C4-C5 38°; C7-C8-C9-O10 13°; C8-C9-C11-C12 -88°; C9-C11-C12-N13 -61°; C11-C12-N13-H28 173° | 0.027